Effects of one substituent (computed, gas phase, 298.15 K, ±0.5 kcal/mol)

Bond dissociation enthalpy:

{"substituent": "carbamoyl", "molecule": "NC(=O)CC(O)COP(=O)(O)O", "product": "NC(=O)C[CH]COP(=O)(O)O + [OH]", "bond_dissociation_enthalpy_kcal_per_mol": 96.0}
{"substituent": "benzyl", "molecule": "O=P(O)(O)OCC(O)CCc1ccccc1", "product": "O=P(O)(O)OC[CH]CCc1ccccc1 + [OH]", "bond_dissociation_enthalpy_kcal_per_mol": 96.5}
{"substituent": "nitro", "molecule": "O=[N+]([O-])CC(O)COP(=O)(O)O", "product": "O=[N+]([O-])C[CH]COP(=O)(O)O + [OH]", "bond_dissociation_enthalpy_kcal_per_mol": 96.7}
{"substituent": "methylthio", "molecule": "CSCC(O)COP(=O)(O)O", "product": "CSC[CH]COP(=O)(O)O + [OH]", "bond_dissociation_enthalpy_kcal_per_mol": 96.9}
{"substituent": "trifluoromethyl", "molecule": "O=P(O)(O)OCC(O)CC(F)(F)F", "product": "O=P(O)(O)OC[CH]CC(F)(F)F + [OH]", "bond_dissociation_enthalpy_kcal_per_mol": 97.1}
{"substituent": "tert-butyl", "molecule": "CC(C)(C)CC(O)COP(=O)(O)O", "product": "CC(C)(C)C[CH]COP(=O)(O)O + [OH]", "bond_dissociation_enthalpy_kcal_per_mol": 97.9}
{"substituent": "cyano", "molecule": "N#CCC(O)COP(=O)(O)O", "product": "N#CC[CH]COP(=O)(O)O + [OH]", "bond_dissociation_enthalpy_kcal_per_mol": 100.4}
{"substituent": "H", "molecule": "CC(O)COP(=O)(O)O", "product": "C[CH]COP(=O)(O)O + [OH]", "bond_dissociation_enthalpy_kcal_per_mol": 100.7}

Proton affinity:

{"substituent": "cyanomethyl", "molecule": "N#CCPCB(O)O", "product": "N#CC[PH2+]CB(O)O", "proton_affinity_kcal_per_mol": 208.5}
{"substituent": "mercapto", "molecule": "OB(O)CPS", "product": "OB(O)C[PH2+]S", "proton_affinity_kcal_per_mol": 211.8}
{"substituent": "H", "molecule": "OB(O)CP", "product": "OB(O)C[PH3+]", "proton_affinity_kcal_per_mol": 212.0}
{"substituent": "hydroxymethyl", "molecule": "OCPCB(O)O", "product": "OC[PH2+]CB(O)O", "proton_affinity_kcal_per_mol": 219.3}
{"substituent": "acetoxy", "molecule": "CC(=O)OPCB(O)O", "product": "CC(=O)O[PH2+]CB(O)O", "proton_affinity_kcal_per_mol": 219.5}
{"substituent": "dimethylphosphino", "molecule": "CP(C)PCB(O)O", "product": "CP(C)[PH2+]CB(O)O", "proton_affinity_kcal_per_mol": 222.7}
{"substituent": "4-methoxyphenyl", "molecule": "COc1ccc(PCB(O)O)cc1", "product": "COc1ccc([PH2+]CB(O)O)cc1", "proton_affinity_kcal_per_mol": 228.4}

{"substituent": "cyano", "molecule": "C=Cc1cnc(C#N)nc1", "product": "C=Cc1cnc(C#N)[nH+]c1", "proton_affinity_kcal_per_mol": 202.5}
{"substituent": "fluoro", "molecule": "C=Cc1cnc(F)nc1", "product": "C=Cc1cnc(F)[nH+]c1", "proton_affinity_kcal_per_mol": 205.9}
{"substituent": "trifluoromethyl", "molecule": "C=Cc1cnc(C(F)(F)F)nc1", "product": "C=Cc1cnc(C(F)(F)F)[nH+]c1", "proton_affinity_kcal_per_mol": 206.8}
{"substituent": "chloro", "molecule": "C=Cc1cnc(Cl)nc1", "product": "C=Cc1cnc(Cl)[nH+]c1", "proton_affinity_kcal_per_mol": 210.5}
{"substituent": "carboxy", "molecule": "C=Cc1cnc(C(=O)O)nc1", "product": "C=Cc1cnc(C(=O)O)[nH+]c1", "proton_affinity_kcal_per_mol": 215.1}
{"substituent": "mercapto", "molecule": "C=Cc1cnc(S)nc1", "product": "C=Cc1cnc(S)[nH+]c1", "proton_affinity_kcal_per_mol": 215.5}
{"substituent": "hydroxy", "molecule": "C=Cc1cnc(O)nc1", "product": "C=Cc1cnc(O)[nH+]c1", "proton_affinity_kcal_per_mol": 216.8}
{"substituent": "amino", "molecule": "C=Cc1cnc(N)nc1", "product": "C=Cc1cnc(N)[nH+]c1", "proton_affinity_kcal_per_mol": 220.1}
{"substituent": "acetoxy", "molecule": "C=Cc1cnc(OC(C)=O)nc1", "product": "C=Cc1cnc(OC(C)=O)[nH+]c1", "proton_affinity_kcal_per_mol": 220.1}
{"substituent": "vinyl", "molecule": "C=Cc1cnc(C=C)nc1", "product": "C=Cc1cnc(C=C)[nH+]c1", "proton_affinity_kcal_per_mol": 220.5}
{"substituent": "acetyl", "molecule": "C=Cc1cnc(C(C)=O)nc1", "product": "C=Cc1cnc(C(C)=O)[nH+]c1", "proton_affinity_kcal_per_mol": 221.1}
{"substituent": "methoxycarbonyl", "molecule": "C=Cc1cnc(C(=O)OC)nc1", "product": "C=Cc1cnc(C(=O)OC)[nH+]c1", "proton_affinity_kcal_per_mol": 221.1}
{"substituent": "ethyl", "molecule": "C=Cc1cnc(CC)nc1", "product": "C=Cc1cnc(CC)[nH+]c1", "proton_affinity_kcal_per_mol": 221.3}
{"substituent": "methoxy", "molecule": "C=Cc1cnc(OC)nc1", "product": "C=Cc1cnc(OC)[nH+]c1", "proton_affinity_kcal_per_mol": 221.4}
{"substituent": "phenyl", "molecule": "C=Cc1cnc(-c2ccccc2)nc1", "product": "C=Cc1cnc(-c2ccccc2)[nH+]c1", "proton_affinity_kcal_per_mol": 222.0}
{"substituent": "carbamoyl", "molecule": "C=Cc1cnc(C(N)=O)nc1", "product": "C=Cc1cnc(C(N)=O)[nH+]c1", "proton_affinity_kcal_per_mol": 222.6}
{"substituent": "isopropyl", "molecule": "C=Cc1cnc(C(C)C)nc1", "product": "C=Cc1cnc(C(C)C)[nH+]c1", "proton_affinity_kcal_per_mol": 222.8}
{"substituent": "tert-butyl", "molecule": "C=Cc1cnc(C(C)(C)C)nc1", "product": "C=Cc1cnc(C(C)(C)C)[nH+]c1", "proton_affinity_kcal_per_mol": 224.4}
{"substituent": "benzyl", "molecule": "C=Cc1cnc(Cc2ccccc2)nc1", "product": "C=Cc1cnc(Cc2ccccc2)[nH+]c1", "proton_affinity_kcal_per_mol": 226.0}
{"substituent": "aminomethyl", "molecule": "C=Cc1cnc(CN)nc1", "product": "C=Cc1cnc(CN)[nH+]c1", "proton_affinity_kcal_per_mol": 228.5}